Isomers, calculated (isolated molecules, 298.15 K)

C13H20N2S (±3 kJ/mol):

| isomer | ΔH relative to the lowest isomer listed (kJ/mol) |
| --- | --- |
| c1nc2c([nH]1)CS[C@@H](CC1CCCCC1)C2 | 0 |
| c1cn(CCC[C@@H]2CC[C@H]3CCS[C@@H]23)cn1 | 36 |
| CCc1ncccc1CC[C@@]1(S)CCNC1 | 64 |
| c1csc(N[C@@H]2CNC[C@@H]3CCCC[C@H]32)c1 | 69 |
| C[C@@H]1CCC[C@H]2NCc3csnc3[C@@H]2CC1 | 70 |

C14H10F3NOS (±4 kJ/mol):

| isomer | ΔH relative to the lowest isomer listed (kJ/mol) |
| --- | --- |
| O=C(c1cccnc1)[C@@H](S)c1cccc(C(F)(F)F)c1 | 0 |
| C#Cc1ccccc1C[C@@H](OC(F)(F)F)c1nccs1 | 135 |

C6H12O2Si (±0.8 kJ/mol):

| isomer | ΔH relative to the lowest isomer listed (kJ/mol) |
| --- | --- |
| CCCOC(=O)/C=C\[SiH3] | 0 |
| CCCOC(=O)/C=C/[SiH3] | 3 |

C11H18ClNO2 (±3 kJ/mol):

| isomer | ΔH relative to the lowest isomer listed (kJ/mol) |
| --- | --- |
| CC(=O)N[C@@H]1C[C@@H]2CCCOC[C@@H]2[C@@H]1Cl | 0 |
| O/N=C/[C@@H]1CCCC[C@@]2(Cl)[C@H](O)CC[C@@H]12 | 158 |